## Computed geometry (isolated molecules, Å, at the energy minimum)

### FC(F)[C@H]1CC[C@H]2CN[C@H]3NCNC[C@]23[C@@H]1/C=C\C1CCCC1, C18H29F2N3

Rotational constants (GHz): 0.309, 0.236, 0.172

52
C18H29F2N3
H -0.88 2.39 1.87
H -1.46 -2.02 -2.56
H -1.32 1.77 -1.80
H 2.85 0.14 1.70
H -0.98 -4.86 -1.65
H 1.02 3.42 -1.26
C -0.91 -2.07 -0.45
C 0.28 1.34 -2.93
H -2.80 -4.87 -0.03
H 0.46 -0.19 0.95
H 1.36 -0.39 -2.80
H 2.71 2.73 0.16
H 1.09 1.92 -3.40
H -2.12 1.17 0.03
F -2.66 0.90 2.51
C -0.39 1.43 2.06
C -2.48 -3.91 -0.44
C 0.87 1.68 2.88
H -2.32 -4.25 -2.60
C 0.25 2.72 -0.91
H 2.77 2.69 2.66
F -1.29 0.84 4.19
C -1.37 0.38 0.05
H 0.61 2.16 3.82
H 1.33 0.73 3.14
H 0.06 -2.83 -2.25
C 2.14 1.98 0.73
C 2.98 0.67 0.76
H 4.04 0.90 0.65
N 2.47 -0.16 -0.36
C -1.70 -4.04 -1.74
H 1.40 3.55 1.98
H -1.98 -2.75 1.36
C 1.84 2.55 2.10
N -0.48 2.24 -2.10
C -1.74 -0.82 -0.40
C -0.95 -2.70 -1.87
H 2.38 1.50 -1.66
C 1.70 0.77 -1.17
C -1.38 0.59 2.85
H -2.76 -0.92 -0.78
N 0.83 0.20 -2.17
H -1.24 -0.48 2.71
C 0.93 1.59 -0.13
H 0.11 -1.83 -0.16
H -0.37 0.96 -3.71
H -3.38 -3.31 -0.60
H 3.23 -0.55 -0.89
H -0.45 3.29 -0.30
H -0.72 -3.84 0.79
C -0.07 0.74 0.71
C -1.51 -3.16 0.47

### FC(F)[C@H]1CC[C@H]2CN[C@H]3NCNC[C@@]23[C@H]1/C=C/C1CCCC1, C18H29F2N3

Rotational constants (GHz): 0.323, 0.214, 0.146

52
C18H29F2N3
C 2.71 -0.51 0.82
H 3.50 -0.46 0.07
H 0.76 1.84 2.10
C 0.45 -0.30 4.07
H 1.60 -1.00 -5.06
C 1.04 -0.11 -4.79
H -2.46 -1.11 3.96
C -0.67 0.28 -0.73
C -0.03 -0.12 1.71
C 1.96 1.12 -4.54
H 0.93 -2.00 2.18
C 0.10 1.14 -2.97
H -0.43 2.31 -1.18
N 1.57 0.32 3.36
C -2.58 -1.31 1.80
H 3.01 0.84 -4.52
H 1.95 -2.22 0.00
C -3.42 0.07 -0.12
C -0.71 -0.21 3.08
H 1.84 1.85 -5.34
H -0.22 -2.11 0.84
H 2.15 1.34 -2.39
F -4.72 0.03 0.30
C 1.51 1.70 -3.19
C 1.15 0.81 2.06
C 0.25 -0.29 -3.49
H -0.62 -0.73 -1.09
H -1.02 1.57 0.88
H -2.22 -2.10 1.14
H -2.91 0.79 1.74
H -0.70 -0.80 -3.63
C 0.56 -1.48 1.28
N 2.28 0.83 1.14
C -1.04 0.49 0.71
H 0.21 0.21 5.00
H -3.63 -1.54 1.99
H 0.68 -1.34 4.31
C -1.79 -1.29 3.12
F -3.25 -1.03 -0.92
H 0.83 -0.86 -2.77
H -0.59 1.68 -3.63
H 1.54 2.79 -3.16
H -1.20 0.76 3.23
C -0.37 1.29 -1.56
N 1.61 -1.31 0.29
H 3.13 -0.95 1.74
H 2.06 1.02 3.90
C -2.50 0.03 1.07
H 1.98 1.28 0.29
H -3.30 0.95 -0.75
H -1.33 -2.27 3.29
H 0.35 0.10 -5.61

### FC(F)[C@H]1CC[C@H]2CN[C@H]3NCNC[C@@]23[C@@H]1/C=C/C1CCCC1, C18H29F2N3

Rotational constants (GHz): 0.305, 0.185, 0.143

52
C18H29F2N3
N -2.69 2.02 -1.81
H 3.04 0.72 2.10
H 2.99 1.21 4.48
H 0.87 1.59 -0.53
C 0.35 -0.21 -2.44
H 0.41 0.95 -4.28
H -2.22 -1.94 -2.41
C 1.15 -0.11 2.85
C -1.93 0.93 -2.41
C -0.23 -1.45 -3.12
H 1.77 -0.16 5.93
C -1.09 -0.35 -0.38
C 2.68 -0.06 2.77
H 0.11 -2.14 -0.48
H -1.67 -2.41 1.26
H -2.44 3.97 -1.13
C 0.96 0.87 -3.33
C 0.12 1.81 -1.29
C 0.92 -0.99 4.09
H 1.13 -0.54 -1.75
C -0.39 0.07 0.89
H -0.14 3.71 -0.63
C 0.49 -0.62 1.62
H 0.78 0.90 3.06
H 0.79 -1.63 1.32
C 3.10 0.15 4.22
H 0.94 -2.04 3.78
F -3.10 -2.51 -0.11
H -2.59 0.08 -2.55
N -0.70 2.88 -0.79
C -1.86 3.18 -1.62
H 0.58 -2.11 -3.44
H -1.10 -3.27 -2.31
C -0.68 0.53 -1.60
H -0.76 -1.15 -4.03
C 2.10 -0.69 5.04
H -0.05 -0.81 4.54
H 2.00 0.66 -3.58
H -2.16 -0.18 -0.21
F -1.51 -3.99 0.07
H -1.63 1.27 -3.41
C -1.79 -2.67 0.21
H 2.56 -1.62 5.38
H 4.13 -0.12 4.41
H 0.32 2.81 -3.07
N 0.85 2.12 -2.55
H -1.60 3.55 -2.62
H -0.65 1.07 1.23
H -3.06 1.73 -0.91
C -1.19 -2.19 -2.17
C -0.91 -1.85 -0.71
H 3.05 -1.02 2.40

### FC(F)[C@H]1CC[C@H]2CN[C@@H]3NCNC[C@]23[C@H]1/C=C/C1CCCC1, C18H29F2N3

Rotational constants (GHz): 0.294, 0.206, 0.151

52
C18H29F2N3
C -1.59 -0.10 3.08
H -0.65 4.64 -2.51
C 1.21 -1.19 -0.99
H 1.31 5.73 -0.64
H 1.91 -0.44 -0.60
C 0.33 3.13 0.29
C 1.59 3.59 -0.46
C -0.39 4.64 -1.46
H -0.97 -2.02 2.57
C -1.25 -1.12 2.02
N 1.87 -3.79 0.14
C -2.46 -1.43 1.15
H -2.96 -2.77 -0.48
H 0.80 -0.54 1.86
C -0.74 3.31 -0.78
C 0.47 1.77 0.88
H -1.85 -0.61 -1.56
H 3.26 -3.82 -1.42
H 2.44 3.79 0.20
H -1.98 -3.48 0.78
F -2.59 -0.58 3.88
H 1.88 2.80 -1.15
C 1.13 4.84 -1.23
H 0.15 3.86 1.09
H 1.37 -2.73 -2.29
H -1.91 0.86 2.69
N 0.24 -0.58 -1.87
H -3.31 -1.71 1.77
C 0.34 -1.76 0.16
H 1.26 -4.44 -0.35
H 1.67 4.96 -2.17
C 1.11 -2.85 0.94
H -0.95 5.46 -0.99
H 3.43 -2.50 -0.25
H -2.75 -0.54 0.59
C -1.04 -1.31 -1.78
H -1.10 0.84 -0.11
F -0.52 0.11 3.90
C -0.29 0.71 0.59
H 0.60 -0.50 -2.81
C 2.71 -3.09 -0.82
N 2.00 -2.19 -1.71
H -1.76 3.29 -0.38
H 1.29 1.64 1.59
C -0.05 -0.65 1.18
H -0.55 -3.26 -1.07
C -2.12 -2.57 0.19
H -1.30 -1.82 -2.71
H 1.81 -2.36 1.61
H -0.65 2.49 -1.50
C -0.86 -2.31 -0.63
H 0.42 -3.42 1.57